Reaction enthalpies from bond strengths (computed, isolated molecules, 298.15 K, bond dissociation enthalpies in kcal/mol, ±0.6 kcal/mol):

CSc1cccc2cc(N(C)C)[nH]c12 + chlorine (ClCl) -> CSc1cccc2c(Cl)c(N(C)C)[nH]c12 + hydrogen chloride (Cl): ΔH -25.5 kcal/mol
  broken: C-H in CSc1cccc2cc(N(C)C)[nH]c12 119.8, Cl-Cl in chlorine (ClCl) 57.8
  formed: C-Cl in CSc1cccc2c(Cl)c(N(C)C)[nH]c12 100.1, H-Cl in hydrogen chloride (Cl) 103.0